Enthalpies of isomers (calculated, isolated molecules, 298.15 K)

**C12H8N2O (±0.7 kcal/mol)**

isomer	enthalpy above the lowest of these (kcal/mol)
C#Cc1ccc2ccc(C(N)=O)cc2n1	38.9
N#Cc1ccc(-c2cc[nH]c(=O)c2)cc1	15.5
CC(=O)c1ccc2ccc(C#N)nc2c1	19.4
N#Cc1ccc2cccc(C(N)=O)c2c1	2.8
N#C/C=C/C(=O)Cc1ccc(C#N)cc1	44.2
N#Cc1ccc(-n2ccc(=O)cc2)cc1	32.6
N#Cc1ccc(-c2ccnc(O)c2)cc1	14.5
N#Cc1cccc2ccc(C(N)=O)cc12	0.0
C#C/C=N\C(=O)Cc1ccc(C#N)cc1	74.8
C#Cc1ccc2ccc(C(N)=O)nc2c1	33.3
N#Cc1ccc(-c2ncccc2O)cc1	23.1
N#C/C=C\[C@@H](C=O)c1ccc(C#N)cc1	48.8

**C4H10BNO3 (±0.19 kcal/mol)**

isomer	enthalpy above the lowest of these (kcal/mol)
COC/C=N\CB(O)O	1.8
COC/C=N/CB(O)O	0.0

**C12H20N4O3S3 (±0.3 kcal/mol)**

isomer	enthalpy above the lowest of these (kcal/mol)
CC(=O)NS(=O)(=O)[C@@H]1CCCN[C@H]1[C@@H](S)N(C)c1ccns1	2.9
CC(=O)NS(=O)(=O)[C@@H]1CCCN[C@H]1[C@H](S)N(C)c1ccns1	0.0
CC(=O)NS(=O)(=O)[C@@H]1CCCN[C@@H]1[C@H](S)N(C)c1ccns1	1.6
CC(=O)NS(=O)(=O)[C@@H]1CCCN[C@@H]1[C@@H](S)N(C)c1ccns1	1.5

**C12H13NO4 (±0.3 kcal/mol)**

isomer	enthalpy above the lowest of these (kcal/mol)
Nc1ccc(COC(=O)/C=C\CC(=O)O)cc1	0.0
Nc1ccc(COC(=O)/C=C/CC(=O)O)cc1	0.5

**C11H10N2OS2 (±0.7 kcal/mol)**

isomer	enthalpy above the lowest of these (kcal/mol)
CC(=O)c1nnsc1SCc1ccccc1	12.3
CS[C@@H](C(=O)c1ccccn1)c1ccns1	0.0
S=C(NOc1ccccc1)Nc1cccs1	34.9

**C4H7FN6O (±0.2 kcal/mol)**

isomer	enthalpy above the lowest of these (kcal/mol)
CN/C(=C(\F)NO)c1nnn[nH]1	0.0
CN/C(=C(/F)NO)c1nnn[nH]1	1.7

**C10H12OS (±0.5 kcal/mol)**

isomer	enthalpy above the lowest of these (kcal/mol)
Cc1ccc(/C=C/[S@@](C)=O)cc1	28.0
CC(=O)C/C=C(/C)c1cccs1	15.7
c1ccc(CSC[C@@H]2CO2)cc1	31.5
CC(=S)OCCc1ccccc1	9.0
C#CC/C=C/S[C@@H](C=C)[C@H]1CO1	102.8
CC(=O)CCc1cccc(S)c1	0.0
Cc1ccc(C/C(O)=C/S)cc1	7.2
COCC(=S)Cc1ccccc1	27.6

**C7H12FNO2 (±0.5 kcal/mol)**

isomer	enthalpy above the lowest of these (kcal/mol)
CC(=O)O[C@@H]1CCC[C@@H](F)N1	0.0
O=[N+]([O-])[C@H]1CC[C@H](CF)CC1	69.8
CC(=O)N[C@@H]1CCCO[C@@H]1F	4.6
CC(=O)CCC(=O)NCCF	6.5
CN(C)CC(=O)/C=C(\O)CF	36.3
CC(=O)[C@@H]1O[C@@H](CN)C[C@@H]1F	25.9
COC(=O)[C@@H]1CCC[C@@H](F)N1	7.4
CN(C)[C@@H](O)/C=C/C(=O)CF	49.4